Calculated enthalpies of homolysis (isolated molecules, 298.15 K, some bonds left out, machine-learned potential, ±3 kJ/mol):

CC(C)(C)c1c[nH]nn1:

bond  radicals formed               enthalpy of homolysis (kJ/mol)
C-H   CC(C)(C)c1[c][nH]nn1 + [H]    506.0
C-C   C[C](C)C + [c]1c[nH]nn1       455.6
N-H   CC(C)(C)C1=C[N]N=N1 + [H]     439.8
C-H   [CH2]C(C)(C)c1c[nH]nn1 + [H]  429.8
C-C   [CH3] + C[C](C)c1c[nH]nn1     328.5

CC(C)(C)c1cc(Br)cc(CN)c1:

bond  radicals formed                      enthalpy of homolysis (kJ/mol)
C-H   CC(C)(C)c1cc(Br)[c]c(CN)c1 + [H]     477.6
C-H   CC(C)(C)c1[c]c(Br)cc(CN)c1 + [H]     471.8
C-H   CC(C)(C)c1[c]c(CN)cc(Br)c1 + [H]     468.5
C-H   [CH2]C(C)(C)c1cc(Br)cc(CN)c1 + [H]   427.5
N-H   CC(C)(C)c1cc(Br)cc(C[NH])c1 + [H]    418.1
C-C   C[C](C)C + NCc1c[c]cc(Br)c1          412.6
C-C   CC(C)(C)c1c[c]cc(Br)c1 + [CH2]N      398.9
C-Br  CC(C)(C)c1c[c]cc(CN)c1 + [Br]        345.0
C-H   CC(C)(C)c1cc(Br)cc([CH]N)c1 + [H]    336.1
C-C   [CH3] + C[C](C)c1cc(Br)cc(CN)c1      318.3
C-N   [CH2]c1cc(Br)cc(C(C)(C)C)c1 + [NH2]  306.9

CC(C)(C)c1cc(C#CC2OCCC2O)no1:

bond  radicals formed                         enthalpy of homolysis (kJ/mol)
C-C   CC(C)(C)c1c[c]no1 + [C]#CC1OCCC1O       593.3
C-H   CC(C)(C)c1[c]c(C#CC2OCCC2O)no1 + [H]    509.9
C-C   [C]#Cc1cc(C(C)(C)C)on1 + OC1[CH]OCC1    493.1
C-C   C[C](C)C + OC1CCOC1C#Cc1c[c]on1         459.4
O-H   CC(C)(C)c1cc(C#CC2OCCC2[O])no1 + [H]    445.4
C-H   [CH2]C(C)(C)c1cc(C#CC2OCCC2O)no1 + [H]  431.2
C-H   CC(C)(C)c1cc(C#CC2OC[CH]C2O)no1 + [H]   415.3
C-H   CC(C)(C)c1cc(C#CC2OCC[C]2O)no1 + [H]    404.9
C-O   CC(C)(C)c1cc(C#CC2[CH]CCO2)no1 + [OH]   400.8
C-H   CC(C)(C)c1cc(C#CC2O[CH]CC2O)no1 + [H]   395.3
C-H   CC(C)(C)c1cc(C#C[C]2OCCC2O)no1 + [H]    335.8
C-C   [CH3] + C[C](C)c1cc(C#CC2OCCC2O)no1     314.8

CC(C)(C)c1cc(C(=O)C2CC(O)CCO2)nnn1:

bond  radicals formed                               enthalpy of homolysis (kJ/mol)
C-H   CC(C)(C)c1[c]c(C(=O)C2CC(O)CCO2)nnn1 + [H]    471.6
O-H   CC(C)(C)c1cc(C(=O)C2CC([O])CCO2)nnn1 + [H]    446.7
C-H   [CH2]C(C)(C)c1cc(C(=O)C2CC(O)CCO2)nnn1 + [H]  430.0
C-H   CC(C)(C)c1cc(C(=O)C2CC(O)[CH]CO2)nnn1 + [H]   428.5
C-H   CC(C)(C)c1cc(C(=O)C2[CH]C(O)CCO2)nnn1 + [H]   428.4
C-C   C[C](C)C + O=C(c1c[c]nnn1)C1CC(O)CCO1         413.2
C-H   CC(C)(C)c1cc(C(=O)C2CC(O)C[CH]O2)nnn1 + [H]   407.2
C-O   CC(C)(C)c1cc(C(=O)C2C[CH]CCO2)nnn1 + [OH]     401.0
C-H   CC(C)(C)c1cc(C(=O)C2C[C](O)CCO2)nnn1 + [H]    396.2
C-C   CC(C)(C)c1c[c]nnn1 + O=[C]C1CC(O)CCO1         388.0
C-C   CC(C)(C)c1cc([C]=O)nnn1 + OC1C[CH]OCC1        352.4
C-H   CC(C)(C)c1cc(C(=O)[C]2CC(O)CCO2)nnn1 + [H]    348.4
C-C   [CH3] + C[C](C)c1cc(C(=O)C2CC(O)CCO2)nnn1     318.4

CC(C)(C)c1cc(CCc2ccc(NN)cc2)ncc1C=O:

bond  radicals formed                                   enthalpy of homolysis (kJ/mol)
C-H   CC(C)(C)c1cc(CCc2c[c]c(NN)cc2)ncc1C=O + [H]       473.7
C-H   CC(C)(C)c1cc(CCc2[c]cc(NN)cc2)ncc1C=O + [H]       472.0
C-H   CC(C)(C)c1[c]c(CCc2ccc(NN)cc2)ncc1C=O + [H]       463.5
C-C   [CH2]Cc1cc(C(C)(C)C)c(C=O)cn1 + NNc1cc[c]cc1      448.2
C-H   CC(C)(C)c1cc(CCc2ccc(NN)cc2)n[c]c1C=O + [H]       445.3
C-C   CC(C)(C)c1c[c]ncc1C=O + [CH2]Cc1ccc(NN)cc1        435.1
C-H   [CH2]C(C)(C)c1cc(CCc2ccc(NN)cc2)ncc1C=O + [H]     427.6
C-C   C[C](C)C + NNc1ccc(CCc2c[c]c(C=O)cn2)cc1          402.0
C-C   CC(C)(C)c1[c]cnc(CCc2ccc(NN)cc2)c1 + [CH]=O       390.8
C-H   CC(C)(C)c1cc([CH]Cc2ccc(NN)cc2)ncc1C=O + [H]      377.6
C-H   CC(C)(C)c1cc(C[CH]c2ccc(NN)cc2)ncc1C=O + [H]      376.6
C-H   CC(C)(C)c1cc(CCc2ccc(NN)cc2)ncc1[C]=O + [H]       365.0
C-N   CC(C)(C)c1cc(CCc2cc[c]cc2)ncc1C=O + [NH]N         353.7
N-H   CC(C)(C)c1cc(CCc2ccc(N[NH])cc2)ncc1C=O + [H]      337.3
N-H   CC(C)(C)c1cc(CCc2ccc([N]N)cc2)ncc1C=O + [H]       330.1
C-C   [CH3] + C[C](C)c1cc(CCc2ccc(NN)cc2)ncc1C=O        315.1
C-C   [CH2]c1cc(C(C)(C)C)c(C=O)cn1 + [CH2]c1ccc(NN)cc1  285.7
N-N   CC(C)(C)c1cc(CCc2ccc([NH])cc2)ncc1C=O + [NH2]     224.3

CC(C)(C)c1cc(O)co1:

bond  radicals formed               enthalpy of homolysis (kJ/mol)
C-H   CC(C)(C)c1cc(O)[c]o1 + [H]    504.4
C-H   CC(C)(C)c1[c]c(O)co1 + [H]    502.5
C-O   CC(C)(C)c1c[c]co1 + [OH]      472.5
C-C   C[C](C)C + Oc1c[c]oc1         457.9
C-H   [CH2]C(C)(C)c1cc(O)co1 + [H]  431.1
O-H   CC(C)(C)c1cc([O])co1 + [H]    331.8
C-C   [CH3] + C[C](C)c1cc(O)co1     304.7

CC(C)(C)c1cc(S(N)(=O)=O)ccn1:

bond  radicals formed                         enthalpy of homolysis (kJ/mol)
C-H   CC(C)(C)c1cc(S(N)(=O)=O)[c]cn1 + [H]    481.4
C-H   CC(C)(C)c1[c]c(S(N)(=O)=O)ccn1 + [H]    473.1
C-H   CC(C)(C)c1cc(S(N)(=O)=O)c[c]n1 + [H]    447.0
N-H   CC(C)(C)c1cc(S([NH])(=O)=O)ccn1 + [H]   444.2
C-H   [CH2]C(C)(C)c1cc(S(N)(=O)=O)ccn1 + [H]  427.8
C-C   C[C](C)C + NS(=O)(=O)c1c[c]ncc1         405.9
C-S   CC(C)(C)c1c[c]ccn1 + N[S](=O)=O         344.5
N-S   CC(C)(C)c1cc([S](=O)=O)ccn1 + [NH2]     320.9

CC(C)(C)c1cc(S)c(S)nc1C(=O)Nc1nnc(OCCl)o1:

bond  radicals formed                                      enthalpy of homolysis (kJ/mol)
C-N   CC(C)(C)c1cc(S)c(S)nc1C([NH])=O + ClCOc1nn[c]o1      504.5
C-H   CC(C)(C)c1[c]c(S)c(S)nc1C(=O)Nc1nnc(OCCl)o1 + [H]    462.1
C-O   CC(C)(C)c1cc(S)c(S)nc1C(=O)Nc1nn[c]o1 + [O]CCl       455.6
C-H   [CH2]C(C)(C)c1cc(S)c(S)nc1C(=O)Nc1nnc(OCCl)o1 + [H]  421.2
C-H   CC(C)(C)c1cc(S)c(S)nc1C(=O)Nc1nnc(O[CH]Cl)o1 + [H]   414.7
N-H   CC(C)(C)c1cc(S)c(S)nc1C(=O)[N]c1nnc(OCCl)o1 + [H]    406.5
C-C   CC(C)(C)c1[c]nc(S)c(S)c1 + O=[C]Nc1nnc(OCCl)o1       391.6
C-S   CC(C)(C)c1c[c]c(S)nc1C(=O)Nc1nnc(OCCl)o1 + [SH]      374.0
C-S   CC(C)(C)c1cc(S)[c]nc1C(=O)Nc1nnc(OCCl)o1 + [SH]      359.2
S-H   CC(C)(C)c1cc(S)c([S])nc1C(=O)Nc1nnc(OCCl)o1 + [H]    345.7
C-Cl  [CH2]Oc1nnc(NC(=O)c2nc(S)c(S)cc2C(C)(C)C)o1 + [Cl]   345.5
S-H   CC(C)(C)c1cc([S])c(S)nc1C(=O)Nc1nnc(OCCl)o1 + [H]    337.6
C-N   CC(C)(C)c1cc(S)c(S)nc1[C]=O + [NH]c1nnc(OCCl)o1      324.4
C-C   [CH3] + C[C](C)c1cc(S)c(S)nc1C(=O)Nc1nnc(OCCl)o1     309.3
C-O   CC(C)(C)c1cc(S)c(S)nc1C(=O)Nc1nnc([O])o1 + [CH2]Cl   218.7